## Geometry (calculated, gas phase, Å, at the energy minimum)

18
C6H9NS2
C -0.4797 -0.9299 1.1849
H -1.7935 -2.6814 1.5263
C -0.5612 0.2706 0.5286
H 0.0345 2.3088 0.2901
S 0.7667 1.3637 -2.3770
H -0.1612 0.4028 -2.2805
H -3.6197 -1.4379 0.1053
H 0.3981 -1.2302 1.7381
H 2.8318 -0.3181 -1.2739
H 1.0572 1.3410 1.3545
C -2.6305 -1.0852 0.3418
H 2.2392 1.9018 -0.6584
C 1.5008 1.1015 -0.7096
C -1.6632 -1.7099 1.0757
H 1.5108 -0.9148 -0.5320
S -2.1028 0.4426 -0.2187
C 0.4914 1.3298 0.4219
N 2.1812 -0.1552 -0.5173
SMILES: N[C@@H](S)Cc1cccs1